Computed bond lengths and angles (gas phase, atoms numbered as in the SMILES, hydrogens last)

**BrC1CCCCC1 (bromocyclohexane)**

| bond | length (Å) |
| --- | --- |
| Br1-C2 | 1.959 |
| C2-C3 | 1.517 |
| C3-C4 | 1.529 |
| C4-C5 | 1.524 |
| C5-C6 | 1.525 |
| C6-C7 | 1.529 |
| C7-C2 | 1.516 |

| angle | value (degrees) |
| --- | --- |
| Br1-C2-C3 | 109.8 |
| Br1-C2-C7 | 109.7 |
| C3-C2-C7 | 112.2 |
| C2-C3-C4 | 109.8 |
| C3-C4-C5 | 111.1 |
| C4-C5-C6 | 110.8 |
| C5-C6-C7 | 111.1 |
| C6-C7-C2 | 109.8 |

**O=C(Cc1cccs1)[C@@H](O)S**

| bond | length (Å) |
| --- | --- |
| O1=C2 | 1.212 |
| C2-C3 | 1.517 |
| C3-C4 | 1.495 |
| C4:C5 | 1.367 |
| C5:C6 | 1.423 |
| C6:C7 | 1.365 |
| C7:S8 | 1.713 |
| C2-C9 | 1.522 |
| C9-O10 | 1.382 |
| C9-S11 | 1.836 |
| S8:C4 | 1.722 |

| angle | value (degrees) |
| --- | --- |
| O1-C2-C3 | 121.9 |
| O1-C2-C9 | 118.5 |
| C3-C2-C9 | 119.6 |
| C2-C3-C4 | 114.1 |
| C3-C4-C5 | 128.1 |
| C3-C4-S8 | 120.9 |
| C5-C4-S8 | 110.8 |
| C4-C5-C6 | 113.0 |
| C5-C6-C7 | 112.4 |
| C6-C7-S8 | 111.6 |
| C7-S8-C4 | 92.2 |
| C2-C9-O10 | 110.6 |
| C2-C9-S11 | 106.8 |
| O10-C9-S11 | 114.1 |

**CN1C[C@@H](OC(=O)c2nc(NO)ccc2/C=N/O)C[C@@H]1NO**

| bond | length (Å) |
| --- | --- |
| C1-N2 | 1.462 |
| N2-C3 | 1.465 |
| C3-C4 | 1.525 |
| C4-O5 | 1.446 |
| O5-C6 | 1.332 |
| C6=O7 | 1.208 |
| C6-C8 | 1.501 |
| C8:N9 | 1.339 |
| N9:C10 | 1.322 |
| C10-N11 | 1.398 |
| N11-O12 | 1.416 |
| C10:C13 | 1.400 |
| C13:C14 | 1.375 |
| C14:C15 | 1.405 |
| C15-C16 | 1.466 |
| C16=N17 | 1.278 |
| N17-O18 | 1.396 |
| C4-C19 | 1.533 |
| C19-C20 | 1.542 |
| C20-N21 | 1.457 |
| N21-O22 | 1.436 |
| C20-N2 | 1.459 |
| C15:C8 | 1.397 |

| angle | value (degrees) |
| --- | --- |
| C1-N2-C3 | 113.2 |
| C1-N2-C20 | 112.0 |
| C3-N2-C20 | 103.9 |
| N2-C3-C4 | 106.8 |
| C3-C4-O5 | 106.9 |
| C3-C4-C19 | 103.9 |
| O5-C4-C19 | 110.9 |
| C4-O5-C6 | 115.3 |
| O5-C6-O7 | 124.2 |
| O5-C6-C8 | 111.6 |
| O7-C6-C8 | 124.2 |
| C6-C8-N9 | 114.6 |
| C6-C8-C15 | 121.8 |
| N9-C8-C15 | 123.6 |

**CN1C[C@@H](OC(=O)c2nc(NO)ccc2/C=N/O)C[C@H]1NO**

| bond | length (Å) |
| --- | --- |
| C1-N2 | 1.457 |
| N2-C3 | 1.475 |
| C3-C4 | 1.522 |
| C4-O5 | 1.439 |
| O5-C6 | 1.339 |
| C6=O7 | 1.202 |
| C6-C8 | 1.508 |
| C8:N9 | 1.331 |
| N9:C10 | 1.329 |
| C10-N11 | 1.399 |
| N11-O12 | 1.416 |
| C10:C13 | 1.394 |
| C13:C14 | 1.381 |
| C14:C15 | 1.397 |
| C15-C16 | 1.462 |
| C16=N17 | 1.273 |
| N17-O18 | 1.389 |
| C4-C19 | 1.520 |
| C19-C20 | 1.530 |
| C20-N21 | 1.457 |
| N21-O22 | 1.433 |
| C20-N2 | 1.471 |
| C15:C8 | 1.402 |

| angle | value (degrees) |
| --- | --- |
| C1-N2-C3 | 112.3 |
| C1-N2-C20 | 113.5 |
| C3-N2-C20 | 108.7 |
| N2-C3-C4 | 106.1 |
| C3-C4-O5 | 113.6 |
| C3-C4-C19 | 102.6 |
| O5-C4-C19 | 107.4 |
| C4-O5-C6 | 115.1 |
| O5-C6-O7 | 124.6 |
| O5-C6-C8 | 112.4 |
| O7-C6-C8 | 122.9 |
| C6-C8-N9 | 112.9 |
| C6-C8-C15 | 123.7 |
| N9-C8-C15 | 123.3 |

**CN1C[C@@H](OC(=O)c2nc(NO)ccc2/C=N\O)C[C@@H]1NO**

| bond | length (Å) |
| --- | --- |
| C1-N2 | 1.447 |
| N2-C3 | 1.449 |
| C3-C4 | 1.516 |
| C4-O5 | 1.437 |
| O5-C6 | 1.333 |
| C6=O7 | 1.208 |
| C6-C8 | 1.501 |
| C8:N9 | 1.335 |
| N9:C10 | 1.325 |
| C10-N11 | 1.398 |
| N11-O12 | 1.416 |
| C10:C13 | 1.396 |
| C13:C14 | 1.378 |
| C14:C15 | 1.403 |
| C15-C16 | 1.473 |
| C16=N17 | 1.280 |
| N17-O18 | 1.403 |
| C4-C19 | 1.528 |
| C19-C20 | 1.540 |
| C20-N21 | 1.455 |
| N21-O22 | 1.432 |
| C20-N2 | 1.454 |
| C15:C8 | 1.400 |

| angle | value (degrees) |
| --- | --- |
| C1-N2-C3 | 114.0 |
| C1-N2-C20 | 113.6 |
| C3-N2-C20 | 106.5 |
| N2-C3-C4 | 102.2 |
| C3-C4-O5 | 108.0 |
| C3-C4-C19 | 103.7 |
| O5-C4-C19 | 113.2 |
| C4-O5-C6 | 115.0 |
| O5-C6-O7 | 124.2 |
| O5-C6-C8 | 112.1 |
| O7-C6-C8 | 123.6 |
| C6-C8-N9 | 115.4 |
| C6-C8-C15 | 120.7 |
| N9-C8-C15 | 123.9 |

**NCOc1ncncn1**

| bond | length (Å) |
| --- | --- |
| N1-C2 | 1.413 |
| C2-O3 | 1.464 |
| O3-C4 | 1.321 |
| C4:N5 | 1.335 |
| N5:C6 | 1.332 |
| C6:N7 | 1.326 |
| N7:C8 | 1.338 |
| C8:N9 | 1.323 |
| N9:C4 | 1.337 |

| angle | value (degrees) |
| --- | --- |
| N1-C2-O3 | 115.4 |
| C2-O3-C4 | 117.0 |
| O3-C4-N5 | 119.7 |
| O3-C4-N9 | 114.9 |
| N5-C4-N9 | 125.5 |
| C4-N5-C6 | 114.1 |
| N5-C6-N7 | 126.4 |
| C6-N7-C8 | 113.3 |
| N7-C8-N9 | 126.7 |
| C8-N9-C4 | 114.0 |